**Conformers (calculated, isolated molecules, atoms numbered as in the SMILES, hydrogens last, ±0.4 kJ/mol)**

C=CO[C@@H](/C=C/[C@@H]1CO1)C(C)=O

conformer: shape | energy above the lowest (kJ/mol)
- 1: C1-C2-O3-C4 3°; C2-O3-C4-C5 169°; O3-C4-C5-C6 5°; C5-C6-C7-C8 70°; O3-C4-C10-C11 -32° | 0.0
- 2: C1-C2-O3-C4 2°; C2-O3-C4-C5 170°; O3-C4-C5-C6 -136°; C5-C6-C7-C8 72°; O3-C4-C10-C11 -34° | 2.9
- 3: C1-C2-O3-C4 3°; C2-O3-C4-C5 169°; O3-C4-C5-C6 171°; C5-C6-C7-C8 73°; O3-C4-C10-C11 -32° | 4.7
- 4: C1-C2-O3-C4 164°; C2-O3-C4-C5 167°; O3-C4-C5-C6 3°; C5-C6-C7-C8 69°; O3-C4-C10-C11 -31° | 8.0
- 5: C1-C2-O3-C4 -7°; C2-O3-C4-C5 82°; O3-C4-C5-C6 7°; C5-C6-C7-C8 -38°; O3-C4-C10-C11 -21° | 11.4

C=CO[C@@H](/C=C/[C@H]1CO1)C(C)=O

- 1: C1-C2-O3-C4 3°; C2-O3-C4-C5 168°; O3-C4-C5-C6 5°; C5-C6-C7-C8 -69°; O3-C4-C10-C11 -31° | 0.0
- 2: C1-C2-O3-C4 -7°; C2-O3-C4-C5 83°; O3-C4-C5-C6 5°; C5-C6-C7-C8 151°; O3-C4-C10-C11 -20° | 2.7
- 3: C1-C2-O3-C4 2°; C2-O3-C4-C5 170°; O3-C4-C5-C6 -140°; C5-C6-C7-C8 -70°; O3-C4-C10-C11 -35° | 3.3
- 4: C1-C2-O3-C4 0°; C2-O3-C4-C5 74°; O3-C4-C5-C6 -151°; C5-C6-C7-C8 -69°; O3-C4-C10-C11 -35° | 7.8
- 5: C1-C2-O3-C4 -1°; C2-O3-C4-C5 170°; O3-C4-C5-C6 -127°; C5-C6-C7-C8 -67°; O3-C4-C10-C11 158° | 13.4